# Bond lengths and angles (calculated, isolated molecules, atoms numbered as in the SMILES, hydrogens last)

## Nc1nc(=O)[nH]cc1Br

bond	length (Å)
N1-C2	1.344
C2:N3	1.311
N3:C4	1.371
C4=O5	1.212
C4:N6	1.410
N6:C7	1.351
C7:C8	1.350
C8-Br9	1.880
C8:C2	1.441

angle	value (degrees)
N1-C2-N3	117.9
N1-C2-C8	119.5
N3-C2-C8	122.7
C2-N3-C4	120.8
N3-C4-O5	124.9
N3-C4-N6	116.4
O5-C4-N6	118.7
C4-N6-C7	123.5
N6-C7-C8	119.4
C7-C8-Br9	120.9
C7-C8-C2	117.2
Br9-C8-C2	121.9

## CCCOC(=O)OCCCO

bond	length (Å)
C1-C2	1.522
C2-C3	1.512
C3-O4	1.441
O4-C5	1.326
C5=O6	1.211
C5-O7	1.326
O7-C8	1.444
C8-C9	1.513
C9-C10	1.522
C10-O11	1.412

angle	value (degrees)
C1-C2-C3	110.7
C2-C3-O4	111.4
C3-O4-C5	115.2
O4-C5-O6	125.5
O4-C5-O7	108.2
O6-C5-O7	126.3
C5-O7-C8	116.5
O7-C8-C9	111.3
C8-C9-C10	114.0
C9-C10-O11	112.6